Calculated conformers of COC(=O)[C@@H]1CC[C@@H]([Si](C)(C)CN)[C@H](C#CC2CCCCC2)O1 (gas phase, atoms numbered as in the SMILES, hydrogens last, machine-learned potential, ±0.1 kcal/mol)

conformer: shape | ΔE (kcal/mol)
1: C1-O2-C3-O4 -1°; O2-C3-C5-C6 -75°; C7-C8-Si9-C10 -43°; C8-Si9-C12-N13 41°; Si9-C12-N13-H41 -73°; C3 on C5 equatorial; Si9 on C8 equatorial; C15 on C14 equatorial; C16 on C17 axial | 0.00
2: C1-O2-C3-O4 -1°; O2-C3-C5-C6 -74°; C7-C8-Si9-C10 87°; C8-Si9-C12-N13 -59°; Si9-C12-N13-H41 -61°; C3 on C5 equatorial; Si9 on C8 equatorial; C15 on C14 equatorial; C16 on C17 axial | 0.59
3: C1-O2-C3-O4 -1°; O2-C3-C5-C6 98°; C7-C8-Si9-C10 84°; C8-Si9-C12-N13 -173°; Si9-C12-N13-H41 -177°; C3 on C5 equatorial; Si9 on C8 equatorial; C15 on C14 equatorial; C16 on C17 axial | 1.18
4: C1-O2-C3-O4 -1°; O2-C3-C5-C6 -76°; C7-C8-Si9-C10 88°; C8-Si9-C12-N13 76°; Si9-C12-N13-H41 -69°; C3 on C5 equatorial; Si9 on C8 equatorial; C15 on C14 equatorial; C16 on C17 axial | 2.11
5: C1-O2-C3-O4 0°; O2-C3-C5-C6 104°; C7-C8-Si9-C10 169°; C8-Si9-C12-N13 59°; Si9-C12-N13-H41 -72°; C3 on C5 equatorial; Si9 on C8 equatorial; C15 on C14 equatorial; C16 on C17 axial | 2.93